Computed reaction enthalpies from bond strengths (gas phase, 298.15 K, bond dissociation enthalpies in kJ/mol, from a machine-learned potential, ±2 kJ/mol)

C=CC1COCC1C#N + [H][H] (hydrogen) → C=C (ethylene) + N#CC1CCOC1: ΔH -25 kJ/mol
  broken: C-C in C=CC1COCC1C#N 417, H-H in [H][H] (hydrogen) 435
  formed: C-H in C=C (ethylene) 462, C-H in N#CC1CCOC1 415